## Computed vibrations (isolated molecules, harmonic)

### CC[C@H]1CCC[C@H](C(N)=O)N1, C8H16N2O

Harmonic vibrations (cm^-1): 62, 67, 91, 146, 190, 233, 242, 296, 313, 345, 359, 413, 457, 492, 542, 563, 644, 647, 748, 765, 819, 836, 864, 890, 912, 940, 962, 1006, 1051, 1072, 1074, 1093, 1102, 1120, 1150, 1182, 1210, 1234, 1287, 1303, 1313, 1336, 1357, 1367, 1374, 1390, 1392, 1401, 1407, 1417, 1482, 1487, 1496, 1500, 1508, 1511, 1520, 1596, 1766, 3003, 3022, 3025, 3031, 3037, 3037, 3046, 3077, 3086, 3097, 3106, 3112, 3120, 3492, 3584, 3730
Zero-point energy: 639.7 kJ/mol
Entropy at 298.15 K (vibrations below 60 cm^-1 counted as 60): 435.9 J/(mol K)
Rotational constants (GHz): 2.056, 0.650, 0.593

### CC[C@H]1CCC[C@@H](C(N)=O)N1, C8H16N2O

Harmonic vibrations (cm^-1): 58, 85, 115, 134, 153, 239, 249, 276, 325, 345, 365, 383, 452, 482, 517, 561, 593, 637, 747, 774, 832, 852, 871, 908, 909, 955, 970, 1005, 1038, 1071, 1078, 1102, 1130, 1153, 1162, 1185, 1198, 1243, 1288, 1305, 1311, 1326, 1348, 1366, 1379, 1384, 1386, 1411, 1415, 1419, 1477, 1487, 1490, 1493, 1502, 1508, 1525, 1598, 1768, 2914, 2983, 3025, 3027, 3033, 3035, 3036, 3074, 3081, 3086, 3106, 3107, 3116, 3504, 3586, 3732
Zero-point energy: 638.7 kJ/mol
Entropy at 298.15 K (vibrations below 60 cm^-1 counted as 60): 436.0 J/(mol K)
Rotational constants (GHz): 1.575, 0.760, 0.565

### CC[C@H]1CCC[C@H](O)N1, C7H15NO

Harmonic vibrations (cm^-1): 80, 125, 163, 208, 236, 273, 275, 354, 388, 440, 479, 498, 532, 715, 744, 771, 820, 870, 883, 924, 945, 972, 1014, 1041, 1065, 1080, 1111, 1142, 1153, 1174, 1201, 1227, 1262, 1290, 1303, 1337, 1351, 1369, 1378, 1394, 1398, 1404, 1418, 1443, 1478, 1487, 1495, 1502, 1509, 1516, 1522, 2959, 3017, 3023, 3038, 3040, 3046, 3058, 3068, 3087, 3094, 3111, 3112, 3122, 3520, 3839
Zero-point energy: 579.5 kJ/mol
Entropy at 298.15 K (vibrations below 60 cm^-1 counted as 60): 391.5 J/(mol K)
Rotational constants (GHz): 2.839, 1.094, 0.927

### CC[C@H]1CCC[C@@H](O)N1, C7H15NO

Harmonic vibrations (cm^-1): 88, 126, 162, 196, 237, 286, 330, 361, 408, 429, 452, 512, 534, 564, 772, 821, 857, 868, 906, 927, 964, 988, 1037, 1061, 1076, 1094, 1129, 1140, 1164, 1182, 1206, 1241, 1279, 1296, 1312, 1327, 1353, 1369, 1378, 1383, 1395, 1417, 1431, 1432, 1476, 1485, 1491, 1491, 1503, 1508, 1524, 2908, 2976, 3025, 3030, 3034, 3034, 3036, 3075, 3083, 3088, 3101, 3109, 3115, 3516, 3803
Zero-point energy: 579.6 kJ/mol
Entropy at 298.15 K (vibrations below 60 cm^-1 counted as 60): 390.4 J/(mol K)
Rotational constants (GHz): 2.349, 1.200, 0.848